# Effects of one substituent, calculated (isolated molecules, 298.15 K, from a machine-learned potential, ±2 kJ/mol)

## Bond dissociation enthalpy

| substituent | molecule | product | bond dissociation enthalpy (kJ/mol) |
| --- | --- | --- | --- |
| tert-butyl | CC(CS)CC(C)(C)C | CC([CH]S)CC(C)(C)C + [H] | 391 |
| isopropyl | CC(C)CC(C)CS | CC(C)CC(C)[CH]S + [H] | 392 |
| methoxycarbonyl | COC(=O)CC(C)CS | COC(=O)CC(C)[CH]S + [H] | 393 |
| H | CC(C)CS | CC(C)[CH]S + [H] | 394 |
| acetyl | CC(=O)CC(C)CS | CC(=O)CC(C)[CH]S + [H] | 394 |
| hydroxy | CC(CO)CS | CC([CH]S)CO + [H] | 394 |
| hydroxymethyl | CC(CS)CCO | CC([CH]S)CCO + [H] | 394 |
| methylthio | CSCC(C)CS | CSCC(C)[CH]S + [H] | 395 |
| amino | CC(CN)CS | CC([CH]S)CN + [H] | 395 |
| acetoxy | CC(=O)OCC(C)CS | CC(=O)OCC(C)[CH]S + [H] | 396 |
| vinyl | C=CCC(C)CS | C=CCC(C)[CH]S + [H] | 396 |
| trifluoromethyl | CC(CS)CC(F)(F)F | CC([CH]S)CC(F)(F)F + [H] | 396 |
| mercapto | CC(CS)CS | CC([CH]S)CS + [H] | 397 |
| formyl | CC(CS)CC=O | CC([CH]S)CC=O + [H] | 398 |
| carbamoyl | CC(CS)CC(N)=O | CC([CH]S)CC(N)=O + [H] | 398 |
| methylsulfonyl | CC(CS)CS(C)(=O)=O | CC([CH]S)CS(C)(=O)=O + [H] | 398 |
| ethynyl | C#CCC(C)CS | C#CCC(C)[CH]S + [H] | 398 |
| acetamido | CC(=O)NCC(C)CS | CC(=O)NCC(C)[CH]S + [H] | 399 |
| dimethylamino | CC(CS)CN(C)C | CC([CH]S)CN(C)C + [H] | 399 |
| chloro | CC(CS)CCl | CC([CH]S)CCl + [H] | 399 |

## Proton affinity

| substituent | molecule | product | proton affinity (kJ/mol) |
| --- | --- | --- | --- |
| trifluoromethyl | O=C(NCS)NCC(F)(F)F | [OH+]=C(NCS)NCC(F)(F)F | 875 |
| bromo | O=C(NCS)NCBr | [OH+]=C(NCS)NCBr | 880 |
| chloro | O=C(NCS)NCCl | [OH+]=C(NCS)NCCl | 885 |
| hydroxy | O=C(NCO)NCS | OCNC(=[OH+])NCS | 896 |
| formyl | O=CCNC(=O)NCS | O=CCNC(=[OH+])NCS | 896 |
| ethynyl | C#CCNC(=O)NCS | C#CCNC(=[OH+])NCS | 896 |
| H | CNC(=O)NCS | CNC(=[OH+])NCS | 897 |
| methoxy | COCNC(=O)NCS | COCNC(=[OH+])NCS | 900 |
| carboxy | O=C(O)CNC(=O)NCS | O=C(O)CNC(=[OH+])NCS | 903 |
| ethyl | CCCNC(=O)NCS | CCCNC(=[OH+])NCS | 906 |
| methylthio | CSCNC(=O)NCS | CSCNC(=[OH+])NCS | 911 |
| vinyl | C=CCNC(=O)NCS | C=CCNC(=[OH+])NCS | 913 |
| tert-butyl | CC(C)(C)CNC(=O)NCS | CC(C)(C)CNC(=[OH+])NCS | 917 |
| phenyl | O=C(NCS)NCc1ccccc1 | [OH+]=C(NCS)NCc1ccccc1 | 925 |
| amino | NCNC(=O)NCS | NCNC(=[OH+])NCS | 940 |
| acetamido | CC(=O)NCNC(=O)NCS | CC(=O)NCNC(=[OH+])NCS | 941 |
| benzyl | O=C(NCS)NCCc1ccccc1 | [OH+]=C(NCS)NCCc1ccccc1 | 943 |
| hydroxymethyl | O=C(NCS)NCCO | OCCNC(=[OH+])NCS | 943 |
| carbamoyl | NC(=O)CNC(=O)NCS | NC(=O)CNC(=[OH+])NCS | 947 |
| aminomethyl | NCCNC(=O)NCS | NCCNC(=[OH+])NCS | 949 |

| substituent | molecule | product | proton affinity (kJ/mol) |
| --- | --- | --- | --- |
| cyano | N#CC(CO)OP(=O)(O)O | N#CC(CO)OP(O)(O)=[OH+] | 860 |
| bromo | O=P(O)(O)OC(Br)CO | OCC(Br)OP(O)(O)=[OH+] | 869 |
| fluoro | O=P(O)(O)OC(F)CO | OCC(F)OP(O)(O)=[OH+] | 870 |
| hydroxy | O=P(O)(O)OC(O)CO | OCC(O)OP(O)(O)=[OH+] | 877 |
| 4-cyanophenyl | N#Cc1ccc(C(CO)OP(=O)(O)O)cc1 | N#Cc1ccc(C(CO)OP(O)(O)=[OH+])cc1 | 877 |
| ethynyl | C#CC(CO)OP(=O)(O)O | C#CC(CO)OP(O)(O)=[OH+] | 882 |
| methylsulfonyl | CS(=O)(=O)C(CO)OP(=O)(O)O | CS(=O)(=O)C(CO)OP(O)(O)=[OH+] | 884 |
| cyanomethyl | N#CCC(CO)OP(=O)(O)O | N#CCC(CO)OP(O)(O)=[OH+] | 887 |
| methoxy | COC(CO)OP(=O)(O)O | COC(CO)OP(O)(O)=[OH+] | 889 |
| 4-fluorophenyl | O=P(O)(O)OC(CO)c1ccc(F)cc1 | OCC(OP(O)(O)=[OH+])c1ccc(F)cc1 | 890 |
| carboxy | O=C(O)C(CO)OP(=O)(O)O | O=C(O)C(CO)OP(O)(O)=[OH+] | 895 |
| methyl | CC(CO)OP(=O)(O)O | CC(CO)OP(O)(O)=[OH+] | 896 |
| carboxymethyl | O=C(O)CC(CO)OP(=O)(O)O | O=C(O)CC(CO)OP(O)(O)=[OH+] | 896 |
| methoxycarbonyl | COC(=O)C(CO)OP(=O)(O)O | COC(=O)C(CO)OP(O)(O)=[OH+] | 900 |
| isopropenyl | C=C(C)C(CO)OP(=O)(O)O | C=C(C)C(CO)OP(O)(O)=[OH+] | 901 |
| tert-butyl | CC(C)(C)C(CO)OP(=O)(O)O | CC(C)(C)C(CO)OP(O)(O)=[OH+] | 904 |
| 4-methylphenyl | Cc1ccc(C(CO)OP(=O)(O)O)cc1 | Cc1ccc(C(CO)OP(O)(O)=[OH+])cc1 | 911 |
| trimethylsilyl | C[Si](C)(C)C(CO)OP(=O)(O)O | C[Si](C)(C)C(CO)OP(O)(O)=[OH+] | 911 |
| acetamido | CC(=O)NC(CO)OP(=O)(O)O | CC(=O)NC(CO)OP(O)(O)=[OH+] | 914 |
| 2-oxopropyl | CC(=O)CC(CO)OP(=O)(O)O | CC(=O)CC(CO)OP(O)(O)=[OH+] | 927 |